Bond strengths (computed, gas phase, 298.15 K, some bonds left out, ±2 kJ/mol)

CCCC(C)OC(=O)COC(C)=O

bond: radicals formed; bond dissociation enthalpy (kJ/mol)
C-H: [CH2]C(CCC)OC(=O)COC(C)=O + hydrogen atom, [H]; 431.1
C-O: CCCC(C)[O] + CC(=O)OC[C]=O; 426.5
C-O: CCCC(C)OC(=O)C[O] + acetyl radical, C[C]=O; 426.5
C-H: [CH2]CCC(C)OC(=O)COC(C)=O + hydrogen atom, [H]; 424.9
C-H: CC[CH]C(C)OC(=O)COC(C)=O + hydrogen atom, [H]; 418.3
C-H: CCC[C](C)OC(=O)COC(C)=O + hydrogen atom, [H]; 416.2
C-H: C[CH]CC(C)OC(=O)COC(C)=O + hydrogen atom, [H]; 413.8
C-H: [CH2]C(=O)OCC(=O)OC(C)CCC + hydrogen atom, [H]; 413.2
C-C: CCCC(C)OC(=O)CO[C]=O + methyl radical, [CH3]; 402.4
C-H: CCCC(C)OC(=O)[CH]OC(C)=O + hydrogen atom, [H]; 394.8
C-O: C[CH]CCC + CC(=O)OCC([O])=O; 391.3
C-C: CCC[CH]OC(=O)COC(C)=O + methyl radical, [CH3]; 379.6
C-C: CCCC(C)O[C]=O + [CH2]OC(C)=O; 378.4
C-C: ethyl radical, [CH2]C + [CH2]C(C)OC(=O)COC(C)=O; 377.0
C-C: methyl radical, [CH3] + [CH2]CC(C)OC(=O)COC(C)=O; 375.6
C-C: [CH2]CC + C[CH]OC(=O)COC(C)=O; 375.5
C-O: [CH2]C(=O)OC(C)CCC + CC([O])=O; 348.4

CSCNc1cccc(SC)c1

C-H: CSCNc1[c]ccc(SC)c1 + hydrogen atom, [H]; 475.8
C-H: CSCNc1cc[c]c(SC)c1 + hydrogen atom, [H]; 474.4
C-H: CSCNc1c[c]cc(SC)c1 + hydrogen atom, [H]; 470.1
C-H: CSCNc1[c]c(SC)ccc1 + hydrogen atom, [H]; 466.3
C-N: CSC[NH] + CSc1c[c]ccc1; 419.2
C-H: [CH2]Sc1cccc(NCSC)c1 + hydrogen atom, [H]; 393.1
C-H: [CH2]SCNc1cccc(SC)c1 + hydrogen atom, [H]; 391.7
N-H: CSC[N]c1cccc(SC)c1 + hydrogen atom, [H]; 368.3
C-H: CS[CH]Nc1cccc(SC)c1 + hydrogen atom, [H]; 367.5
C-S: CSCNc1c[c]ccc1 + C[S]; 361.0
C-S: methyl radical, [CH3] + CSc1cccc(NC[S])c1; 308.0
C-S: CSCNc1cccc([S])c1 + methyl radical, [CH3]; 281.0
C-N: [CH2]SC + CSc1cccc([NH])c1; 274.8
C-S: C[S] + [CH2]Nc1cccc(SC)c1; 270.1

O=C(O)CCC(=O)NO

O-H: [O]C(=O)CCC(=O)NO + hydrogen atom, [H]; 467.2
C-O: O=[C]CCC(=O)NO + hydroxyl radical, [OH]; 464.2
C-H: O=C(O)C[CH]C(=O)NO + hydrogen atom, [H]; 403.0
C-C: O=[C]O + [CH2]CC(=O)NO; 398.7
C-H: O=C(O)[CH]CC(=O)NO + hydrogen atom, [H]; 397.1
N-H: O=C(O)CCC(=O)[N]O + hydrogen atom, [H]; 361.3
C-C: [CH2]C(=O)O + [CH2]C(=O)NO; 352.9
C-N: O=[C]CCC(=O)O + [NH]O; 336.0
O-H: [O]NC(=O)CCC(=O)O + hydrogen atom, [H]; 331.5
N-O: [NH]C(=O)CCC(=O)O + hydroxyl radical, [OH]; 300.7

CC(=O)CCP(C)(C)=O

C-H: [CH2]P(C)(=O)CCC(C)=O + hydrogen atom, [H]; 430.6
C-H: CC(=O)C[CH]P(C)(C)=O + hydrogen atom, [H]; 415.5
C-H: [CH2]C(=O)CCP(C)(C)=O + hydrogen atom, [H]; 406.1
C-H: CC(=O)[CH]CP(C)(C)=O + hydrogen atom, [H]; 380.1
C-P: [CH2]CC(C)=O + C[P](C)=O; 362.4
C-P: CC(=O)CC[P](C)=O + methyl radical, [CH3]; 361.3
C-C: methyl radical, [CH3] + CP(C)(=O)CC[C]=O; 360.9
C-C: [CH2]C(C)=O + [CH2]P(C)(C)=O; 359.5
C-C: acetyl radical, C[C]=O + [CH2]CP(C)(C)=O; 353.8

C=Cc1cscc1O

C-C: vinyl radical, [CH]=C + Oc1[c]csc1; 499.7
C-H: C=Cc1cs[c]c1O + hydrogen atom, [H]; 496.3
C-H: C=Cc1[c]scc1O + hydrogen atom, [H]; 493.4
C-O: C=Cc1[c]csc1 + hydroxyl radical, [OH]; 461.7
C-H: [CH]=Cc1cscc1O + hydrogen atom, [H]; 454.0
C-H: C=[C]c1cscc1O + hydrogen atom, [H]; 428.0
O-H: C=Cc1cscc1[O] + hydrogen atom, [H]; 339.2

COC(=O)c1cc(OC(C)=O)cc(C(F)(F)F)n1

C-F: COC(=O)c1cc(OC(C)=O)cc([C](F)F)n1 + fluorine atom, [F]; 498.0
C-H: COC(=O)c1[c]c(OC(C)=O)cc(C(F)(F)F)n1 + hydrogen atom, [H]; 486.8
C-H: COC(=O)c1cc(OC(C)=O)[c]c(C(F)(F)F)n1 + hydrogen atom, [H]; 480.8
C-C: COC(=O)c1cc(OC(C)=O)c[c]n1 + F[C](F)F; 435.4
C-O: methoxy radical, C[O] + CC(=O)Oc1cc([C]=O)nc(C(F)(F)F)c1; 424.8
C-C: CO[C]=O + CC(=O)Oc1c[c]nc(C(F)(F)F)c1; 422.0
C-O: COC(=O)c1c[c]cc(C(F)(F)F)n1 + CC([O])=O; 419.2
C-H: [CH2]OC(=O)c1cc(OC(C)=O)cc(C(F)(F)F)n1 + hydrogen atom, [H]; 415.9
C-H: [CH2]C(=O)Oc1cc(C(=O)OC)nc(C(F)(F)F)c1 + hydrogen atom, [H]; 412.2
C-C: COC(=O)c1cc(O[C]=O)cc(C(F)(F)F)n1 + methyl radical, [CH3]; 404.9
C-O: methyl radical, [CH3] + CC(=O)Oc1cc(C([O])=O)nc(C(F)(F)F)c1; 372.3
C-O: COC(=O)c1cc([O])cc(C(F)(F)F)n1 + acetyl radical, C[C]=O; 349.9